Geometry, calculated (gas phase, Å, at the energy minimum)

**CC(=O)[C@](O)(C#N)Cc1ccc(F)cc1, C11H10FNO2**

25
CC(=O)[C@](O)(C#N)Cc1ccc(F)cc1 C11H10FNO2
H -0.93 1.67 3.06
C -1.05 -1.30 -0.48
C -0.11 3.09 0.79
C 0.44 0.87 1.66
C -0.26 -0.28 -0.98
H -1.67 0.58 1.90
H 1.47 0.18 -2.16
C -0.76 -2.64 -0.74
C -0.57 1.16 -0.66
H 2.24 1.32 0.44
F 0.64 -4.21 -1.78
H -1.38 -3.44 -0.36
H -0.47 1.79 -1.54
O 1.68 1.87 -0.13
H -1.60 1.26 -0.31
H -0.65 -0.08 3.21
H -1.93 -1.07 0.11
C 0.39 1.75 0.40
C -0.78 0.74 2.51
C 1.16 -1.94 -2.04
N -0.56 4.11 1.11
H 2.01 -2.21 -2.64
C 0.85 -0.61 -1.76
C 0.35 -2.93 -1.52
O 1.49 0.33 1.92

Rotational constants (GHz): 1.324, 0.344, 0.328

**CC(=O)C[C@](O)(Br)C#N, C5H6BrNO2**

15
CC(=O)C[C@](O)(Br)C#N C5H6BrNO2
C 0.29 -0.08 -2.70
Br 1.60 1.71 -1.02
N -0.14 -0.08 -3.77
H -1.12 0.67 -0.54
C -0.01 -0.19 1.10
H -0.98 -1.09 -0.56
H -0.61 0.23 3.10
C 0.75 -0.09 -1.31
C -0.93 0.46 2.09
H 1.77 -1.20 -0.18
H -0.91 1.53 1.92
O 1.65 -1.10 -1.15
H -1.95 0.12 1.93
O 1.02 -0.75 1.44
C -0.44 -0.16 -0.35

Rotational constants (GHz): 1.466, 0.904, 0.718

**CC(=O)C[C@](O)(C#N)C(F)(F)F, C6H6F3NO2**

18
CC(=O)C[C@](O)(C#N)C(F)(F)F C6H6F3NO2
F -2.02 -1.43 1.41
H -0.57 2.55 -1.67
H -0.51 1.25 0.73
C -0.82 -1.14 1.94
C 0.17 -0.78 0.82
H -0.56 1.17 -2.76
H 0.87 2.22 -2.68
O 1.38 -0.52 1.46
H -1.31 0.20 -0.42
O 1.80 0.60 -0.98
F -0.41 -2.18 2.64
F -0.98 -0.11 2.76
C 0.27 -1.95 -0.09
C 0.07 1.78 -2.10
C 0.63 0.90 -1.02
H 1.98 -0.19 0.77
C -0.35 0.43 0.03
N 0.35 -2.82 -0.84

Rotational constants (GHz): 1.486, 0.669, 0.611

**CC(=O)C[C@](O)(C#N)CC#N, C7H8N2O2**

19
CC(=O)C[C@](O)(C#N)CC#N C7H8N2O2
O 1.14 -1.93 -0.32
H -0.60 -0.13 1.25
C 1.17 -1.03 0.50
H 2.76 -1.89 1.63
C 0.14 0.08 0.47
C -0.60 0.19 -0.87
N -3.33 0.89 1.17
H -2.22 1.26 -1.78
C 0.37 0.58 -1.92
H 0.61 1.03 0.72
O -1.25 -1.00 -1.20
H 2.88 -0.13 1.37
H -1.23 2.26 -0.71
H -0.58 -1.70 -1.15
C -2.62 1.05 0.27
N 1.13 0.92 -2.72
C 2.20 -0.96 1.58
C -1.68 1.28 -0.83
H 1.72 -0.75 2.54

Rotational constants (GHz): 1.444, 0.859, 0.660

**CC(=O)C[C@](O)(C#N)CC=O, C7H9NO3**

20
CC(=O)C[C@](O)(C#N)CC=O C7H9NO3
C 1.57 0.98 0.21
H 0.26 -2.68 1.73
C 0.34 0.74 -0.58
H -0.66 -0.34 1.01
H 0.01 2.82 -1.00
O 1.33 -1.86 -0.97
H -1.41 1.82 -1.17
C 0.41 -1.77 -0.18
C -0.39 -0.49 -0.03
H -1.55 3.41 0.81
H 1.16 -0.25 -2.00
C -0.00 -2.91 0.70
H -1.08 -3.05 0.66
C -0.53 1.99 -0.54
O -0.84 1.84 1.85
H 0.51 -3.82 0.39
H -1.32 -0.62 -0.60
O 0.67 0.58 -1.94
N 2.54 1.16 0.82
C -1.01 2.45 0.82

Rotational constants (GHz): 1.558, 0.816, 0.742